Bond dissociation enthalpies (computed, isolated molecules, 298.15 K, machine-learned potential, ±2 kJ/mol):

C=CC1CCNCC1:

bond: radicals formed, bond dissociation enthalpy (kJ/mol)
- C-C: [CH]=C (vinyl radical) + [CH]1CCNCC1, 418
- C-H: [CH]=CC1CCNCC1 + [H] (hydrogen atom), 464
- C-H: C=[C]C1CCNCC1 + [H] (hydrogen atom), 451
- C-H: C=C[C]1CCNCC1 + [H] (hydrogen atom), 351
- C-H: C=CC1[CH]CNCC1 + [H] (hydrogen atom), 421
- C-H: C=CC1C[CH]NCC1 + [H] (hydrogen atom), 384
- N-H: C=CC1CC[N]CC1 + [H] (hydrogen atom), 399

C=CN1CCC(C)CC1:

- C-N: [CH]=C (vinyl radical) + CC1CC[N]CC1, 406
- C-C: C=CN1CC[CH]CC1 + [CH3] (methyl radical), 376
- C-H: [CH]=CN1CCC(C)CC1 + [H] (hydrogen atom), 474
- C-H: C=[C]N1CCC(C)CC1 + [H] (hydrogen atom), 447
- C-H: C=CN1[CH]CC(C)CC1 + [H] (hydrogen atom), 384
- C-H: C=CN1C[CH]C(C)CC1 + [H] (hydrogen atom), 419
- C-H: C=CN1CC[C](C)CC1 + [H] (hydrogen atom), 409
- C-H: [CH2]C1CCN(C=C)CC1 + [H] (hydrogen atom), 427

C=CN1CCC(S)CC1:

- C-N: [CH]=C (vinyl radical) + SC1CC[N]CC1, 407
- C-S: C=CN1CC[CH]CC1 + [SH] (sulfanyl radical), 315
- C-H: [CH]=CN1CCC(S)CC1 + [H] (hydrogen atom), 471
- C-H: C=[C]N1CCC(S)CC1 + [H] (hydrogen atom), 448
- C-H: C=CN1[CH]CC(S)CC1 + [H] (hydrogen atom), 384
- C-H: C=CN1C[CH]C(S)CC1 + [H] (hydrogen atom), 418
- C-H: C=CN1CC[C](S)CC1 + [H] (hydrogen atom), 392
- S-H: C=CN1CCC([S])CC1 + [H] (hydrogen atom), 367